# Electron affinities of radicals, calculated (isolated molecules, 298.15 K, ±0.5 kcal/mol)

radical,anion,electron affinity (kcal/mol)
[CH2]C(=O)c1ncccc1F,[CH2-]C(=O)c1ncccc1F,47.3
[CH2]C(=O)c1ncccc1C(F)(F)F,[CH2-]C(=O)c1ncccc1C(F)(F)F,51.2
[CH2]C(=O)c1cccnc1[N+](=O)[O-],[CH2-]C(=O)c1cccnc1[N+](=O)[O-],59.6